# Calculated conformers (isolated molecules, atoms numbered as in the SMILES, hydrogens last, machine-learned potential, ±0.1 kcal/mol)

## C=C(C)COC(=O)/C=C\SC

conformer,shape,relative energy (kcal/mol)
1,C1-C2-C4-O5 -124°; C2-C4-O5-C6 -174°; C4-O5-C6-O7 0°; O5-C6-C8-C9 -179°; C8-C9-S10-C11 179°,0.00
2,C1-C2-C4-O5 2°; C2-C4-O5-C6 -176°; C4-O5-C6-O7 0°; O5-C6-C8-C9 -179°; C8-C9-S10-C11 180°,0.22
3,C1-C2-C4-O5 7°; C2-C4-O5-C6 -168°; C4-O5-C6-O7 2°; O5-C6-C8-C9 7°; C8-C9-S10-C11 178°,1.50

## C=C[C@H](CS[C@H]1C[C@H]2NCOC[C@@H]2CN1)C(=O)c1csnn1

conformer,shape,relative energy (kcal/mol)
1,C1-C2-C3-C4 -136°; C2-C3-C4-S5 68°; C3-C4-S5-C6 -168°; C4-S5-C6-C7 -60°; C2-C3-C16-O17 -121°; S5 on C6 equatorial; N9 on C8 equatorial; C12 on C13 equatorial; C7 on C8 equatorial; C14 on C13 equatorial,0.00
2,C1-C2-C3-C4 -122°; C2-C3-C4-S5 -168°; C3-C4-S5-C6 -58°; C4-S5-C6-C7 -178°; C2-C3-C16-O17 -115°,1.29
3,C1-C2-C3-C4 6°; C2-C3-C4-S5 -168°; C3-C4-S5-C6 -76°; C4-S5-C6-C7 -65°; C2-C3-C16-O17 -107°; S5 on C6 equatorial; N9 on C8 equatorial; C12 on C13 equatorial; C7 on C8 equatorial; C14 on C13 equatorial,1.73
4,C1-C2-C3-C4 -118°; C2-C3-C4-S5 179°; C3-C4-S5-C6 -94°; C4-S5-C6-C7 77°; C2-C3-C16-O17 77°; S5 on C6 equatorial; N9 on C8 equatorial; C12 on C13 equatorial; C7 on C8 equatorial; C14 on C13 equatorial,3.82
5,C1-C2-C3-C4 107°; C2-C3-C4-S5 66°; C3-C4-S5-C6 -127°; C4-S5-C6-C7 79°; C2-C3-C16-O17 102°; S5 on C6 equatorial; N9 on C8 equatorial; C12 on C13 equatorial; C7 on C8 equatorial; C14 on C13 equatorial,4.97

## C=C[C@H](CS[C@H]1C[C@@H]2NCOC[C@H]2CN1)C(=O)c1csnn1

conformer,shape,relative energy (kcal/mol)
1,C1-C2-C3-C4 -102°; C2-C3-C4-S5 -67°; C3-C4-S5-C6 109°; C4-S5-C6-C7 163°; C2-C3-C16-O17 15°; S5 on C6 axial; N9 on C8 equatorial; C12 on C13 equatorial; C7 on C8 equatorial; C14 on C13 equatorial,0.00
2,C1-C2-C3-C4 15°; C2-C3-C4-S5 168°; C3-C4-S5-C6 130°; C4-S5-C6-C7 163°; C2-C3-C16-O17 95°; S5 on C6 axial; N9 on C8 equatorial; C12 on C13 equatorial; C7 on C8 equatorial; C14 on C13 equatorial; hydrogen bond N15-H···O17 2.19 Å,1.11
3,C1-C2-C3-C4 -1°; C2-C3-C4-S5 -74°; C3-C4-S5-C6 -148°; C4-S5-C6-C7 173°; C2-C3-C16-O17 4°; S5 on C6 axial; N9 on C8 equatorial; C12 on C13 equatorial; C7 on C8 equatorial; C14 on C13 equatorial,3.94
4,C1-C2-C3-C4 11°; C2-C3-C4-S5 171°; C3-C4-S5-C6 116°; C4-S5-C6-C7 75°; C2-C3-C16-O17 97°; S5 on C6 axial; N9 on C8 equatorial; C12 on C13 equatorial; C7 on C8 equatorial; C14 on C13 equatorial,4.74
5,C1-C2-C3-C4 -124°; C2-C3-C4-S5 -166°; C3-C4-S5-C6 -59°; C4-S5-C6-C7 167°; C2-C3-C16-O17 -114°,6.03

## C=C[C@H](CS[C@H]1C[C@@H]2NCOC[C@@H]2CN1)C(=O)c1csnn1

conformer,shape,relative energy (kcal/mol)
1,C1-C2-C3-C4 -126°; C2-C3-C4-S5 164°; C3-C4-S5-C6 69°; C4-S5-C6-C7 69°; C2-C3-C16-O17 73°; S5 on C6 equatorial; N9 on C8 axial; C12 on C13 equatorial; C7 on C8 equatorial; C14 on C13 axial,0.00
2,C1-C2-C3-C4 -114°; C2-C3-C4-S5 67°; C3-C4-S5-C6 -90°; C4-S5-C6-C7 137°; C2-C3-C16-O17 28°; S5 on C6 equatorial; N9 on C8 axial; C12 on C13 equatorial; C7 on C8 equatorial; C14 on C13 axial,3.39
3,C1-C2-C3-C4 11°; C2-C3-C4-S5 -172°; C3-C4-S5-C6 -57°; C4-S5-C6-C7 177°; C2-C3-C16-O17 -103°; S5 on C6 equatorial; N9 on C8 axial; C12 on C13 equatorial; C7 on C8 equatorial; C14 on C13 axial,3.72
4,C1-C2-C3-C4 4°; C2-C3-C4-S5 -179°; C3-C4-S5-C6 -85°; C4-S5-C6-C7 -68°; C2-C3-C16-O17 59°,5.27
5,C1-C2-C3-C4 -135°; C2-C3-C4-S5 67°; C3-C4-S5-C6 79°; C4-S5-C6-C7 82°; C2-C3-C16-O17 -122°; S5 on C6 axial; N9 on C8 equatorial; C12 on C13 axial; C7 on C8 axial; C14 on C13 equatorial,6.02

## C[S@](=O)[C@H](CO)CB(O)O

conformer,shape,relative energy (kcal/mol)
1,C1-S2-C4-C5 -53°; S2-C4-C5-O6 -50°; C4-C5-O6-H17 -63°; S2-C4-C7-B8 -81°; C4-C7-B8-O9 -146°; hydrogen bond O10-H···O3 1.73 Å,0.00
2,C1-S2-C4-C5 -52°; S2-C4-C5-O6 -50°; C4-C5-O6-H17 -63°; S2-C4-C7-B8 -81°; C4-C7-B8-O9 -149°; hydrogen bond O10-H···O3 1.74 Å,3.90

## C[S@](=O)[C@@H](CO)CB(O)O

conformer,shape,relative energy (kcal/mol)
1,C1-S2-C4-C5 140°; S2-C4-C5-O6 57°; C4-C5-O6-H17 -83°; S2-C4-C7-B8 -69°; C4-C7-B8-O9 -116°,0.00
2,C1-S2-C4-C5 163°; S2-C4-C5-O6 172°; C4-C5-O6-H17 68°; S2-C4-C7-B8 173°; C4-C7-B8-O9 144°,0.52
3,C1-S2-C4-C5 -46°; S2-C4-C5-O6 -48°; C4-C5-O6-H17 -172°; S2-C4-C7-B8 61°; C4-C7-B8-O9 -143°,0.85